Calculated reaction enthalpies from bond strengths (gas phase, 298.15 K, bond dissociation enthalpies in kcal/mol, ±0.6 kcal/mol)

CC(C)c1cccc2ccc(C(N)=O)cc12 + ammonia (N) -> methylamine (CN) + CCc1cccc2ccc(C(N)=O)cc12; broken C-C in CC(C)c1cccc2ccc(C(N)=O)cc12 74.9, N-H in ammonia (N) 107.2; formed C-N in methylamine (CN) 84.2, C-H in CCc1cccc2ccc(C(N)=O)cc12 86.6; ΔH 182.1 - 170.8 = 11.3 kcal/mol

O=C(O)c1ncc(CO)cn1 + hydrogen bromide (Br) -> OCc1cnc(Br)nc1 + formic acid (O=CO); broken C-C in O=C(O)c1ncc(CO)cn1 99.1, Br-H in hydrogen bromide (Br) 87.2; formed C-Br in OCc1cnc(Br)nc1 77.8, C-H in formic acid (O=CO) 98.4; ΔH 186.3 - 176.2 = 10.1 kcal/mol

N#CC1CCCCC1C=O + chloromethane (CCl) -> methane (C) + N#CC1(Cl)CCCCC1C=O; broken H-C in N#CC1CCCCC1C=O 91.5, C-Cl in chloromethane (CCl) 83.6; formed H-C in methane (C) 104.7, C-Cl in N#CC1(Cl)CCCCC1C=O 71.6; ΔH 175.1 - 176.3 = -1.2 kcal/mol

NCc1c(NC(=O)c2cccnc2)ccc2ccc(Cl)nc12 + hydrogen chloride (Cl) -> 3-chloropyridine (Clc1cccnc1) + NCc1c(NC=O)ccc2ccc(Cl)nc12; broken C-C in NCc1c(NC(=O)c2cccnc2)ccc2ccc(Cl)nc12 102.2, Cl-H in hydrogen chloride (Cl) 103.0; formed C-Cl in 3-chloropyridine (Clc1cccnc1) 96.4, C-H in NCc1c(NC=O)ccc2ccc(Cl)nc12 94.2; ΔH 205.2 - 190.6 = 14.6 kcal/mol